Tautomers, computed (isolated molecules, 298.15 K, from a machine-learned potential, ±1.5 kJ/mol)

tautomer A	tautomer B	ΔH (A to B) (kJ/mol)	ΔG (A to B) (kJ/mol)	B at equilibrium (%)
O=C(O)CC=CCCl	OC(O)=CC=CCCl	82	82	<1
O=CC=CC[N+](=O)[O-]	O=[N+]([O-])C=CC=CO	15	18	<1
O=CC=CC[N+](=O)[O-]	[O-][N+](O)=C=CC=CO	192	189	<1
O=CC=CC[N+](=O)[O-]	O=CCC=C=[N+]([O-])O	169	166	<1
O=CC=CC[N+](=O)[O-]	O=CCC=C[N+](=O)[O-]	10	11	1
O=CCC=CC(=O)O	O=CC=CCC(=O)O	-7	-9	97
O=CCC=CC(=O)O	O=C(O)C=CC=CO	7	8	3
O=CCC=CC(=O)O	O=CC=CC=C(O)O	65	65	<1
O=CCC=CC1CC1	OC=CC=CC1CC1	16	17	<1
O=CCC=CC1CCC1	OC=CC=CC1CCC1	20	22	<1
O=NOC=CC[N+](=O)[O-]	O=NOC=CC=[N+]([O-])O	23	25	<1
O=[N+]([O-])C=CCC1CC1	[O-][N+](O)=C=CCC1CC1	157	154	<1
O=[N+]([O-])CC=CBr	[O-][N+](O)=CC=CBr	25	27	<1